Electron affinities of radicals, computed (gas phase, 298.15 K, ±2 kJ/mol):

| radical | anion | electron affinity (kJ/mol) |
| --- | --- | --- |
| N[CH]C(=O)NCCc1ccccc1 | N[CH-]C(=O)NCCc1ccccc1 | 97.1 |
| CC[CH]C(=O)N(C)Cc1ccc(N)cc1 | CC[CH-]C(=O)N(C)Cc1ccc(N)cc1 | 153.1 |
| CCCC(=O)N(C)Cc1ccc([NH])cc1 | CCCC(=O)N(C)Cc1ccc([NH-])cc1 | 182.1 |
| C=CCOC(=O)c1cccc([NH])c1 | C=CCOC(=O)c1cccc([NH-])c1 | 188.3 |
| CCc1ccnc([S])n1 | CCc1ccnc([S-])n1 | 262.8 |
| [CH2]S(=O)(=O)C(C=O)C=CC=C | C=CC=CC(C=O)S([CH2-])(=O)=O | 267.6 |
| NCC(=O)[N]CCc1ccccc1 | NCC(=O)[N-]CCc1ccccc1 | 286.6 |
| C=CC=C[C](C=O)S(C)(=O)=O | C=CC=C[C-](C=O)S(C)(=O)=O | 287.5 |
| CC(C)(C)C[N]S(=O)(=O)c1cccc(Cl)c1 | CC(C)(C)C[N-]S(=O)(=O)c1cccc(Cl)c1 | 321.1 |